Isomers (calculated, isolated molecules, 298.15 K):

C7H8O3 (±1.9 kJ/mol):

isomer: enthalpy above the lowest of these (kJ/mol)
O=C[C@@H]1CCC=C1C(=O)O: 0
CC(=O)OCc1ccco1: 31
OC(O)/C=C/c1ccco1: 97
CC#CC[C@@H](C=O)C(=O)O: 125
C#CCOC(=O)CC(C)=O: 162
C=CC(=O)CC(=O)[C@@H]1CO1: 198
C#CCC(=O)C(=O)COC: 275
O=C(O)CC1=C[C@@H]1[C@@H]1CO1: 295

C14H16O3 (±1.1 kJ/mol):

C=C[C@@H](OC(=O)Cc1ccc(C)cc1)[C@@H]1CO1: 0
C=C[C@@H](OC(=O)Cc1ccc(C)cc1)[C@H]1CO1: 1

C10H10O2 (±0.9 kJ/mol):

O=C(O)C/C=C/c1ccccc1: 0
O=C(O)C/C=C\c1ccccc1: 6

C7H9N (±1.5 kJ/mol):

C#CCC(C)(C)C#N: 0
C#CC[C@@H](N)C#CC: 156

C4H9BO2S (±0.8 kJ/mol):

OB(O)[C@@H]1CC[C@H]1S: 0
OB(O)[C@@H]1CC[C@@H]1S: 2

C12H14N2O4 (±3 kJ/mol):

CC(=O)NCOC(=O)c1cccc(NC(C)=O)c1: 0
CC(=O)Nc1cccc(C(=O)NCOC(C)=O)c1: 1
CC(=O)NCNC(=O)c1cccc(OC(C)=O)c1: 14
CC(=O)NCC(=O)Nc1cccc(OC(C)=O)c1: 16
C=COc1ccc(C(=O)O[C@@H]2C[C@H](O)[C@H]2C)nn1: 376
CN(C)[C@@H]1COC(=O)[C@H]1c1ccc([N+](=O)[O-])cc1: 419
C=C[C@@H](OC(=O)CCN)c1ccc([N+](=O)[O-])cc1: 431
CO/C(CC(C)=O)=N/Cc1ccc([N+](=O)[O-])cc1: 446
COC(=O)CN(C)/C=C/c1ccc([N+](=O)[O-])cc1: 448
CC(C)CC(=O)O/N=C/c1ccc([N+](=O)[O-])cc1: 509
O=[N+]([O-])c1ccc([C@H]2CC[C@H]([N+](=O)[O-])CC2)cc1: 599
O=[N+]([O-])[C@@H]1CC[C@@H](c2ccccc2)C[C@H]1[N+](=O)[O-]: 600